**Isomers of C11H13NO2 (computed, gas phase, 298.15 K, from a machine-learned potential, ±0.2 kcal/mol)**

isomer	ΔH relative to the lowest isomer listed (kcal/mol)
O=C(O)C[C@H]1CC[C@H]1c1ccncc1	0.2
O=C(O)C[C@H]1CC[C@@H]1c1ccncc1	0.0